## Computed electron affinities of radicals (isolated molecules, 298.15 K, ±2 kJ/mol)

radical	anion	electron affinity (kJ/mol)
COCCCC[CH]C#N	COCCCC[CH-]C#N	141.4
COCCCC[CH]C=O	COCCCC[CH-]C=O	173.2
CCCCCCC[S]	CCCCCCC[S-]	195.1